**Isomers (computed, gas phase, 298.15 K)**

**C8H15N3O2S (±1 kJ/mol)**

| isomer | relative enthalpy (kJ/mol) |
| --- | --- |
| NC(=O)[C@H]1CC[C@](N)(C(N)=O)CSC1 | 0.5 |
| NC(=O)[C@H]1CC[C@@](N)(C(N)=O)CSC1 | 0.0 |

**C3H5NO2 (±0.7 kJ/mol)**

| isomer | relative enthalpy (kJ/mol) |
| --- | --- |
| O=CC/C=N/O | 3.2 |
| O=CC/C=N\O | 0.0 |

**C8H10O2S (±2 kJ/mol)**

| isomer | relative enthalpy (kJ/mol) |
| --- | --- |
| C=C/C=C(/C(=O)SC)[C@H]1CO1 | 227.3 |
| c1coc(CSC[C@H]2CO2)c1 | 211.1 |
| COCC(=S)Cc1ccco1 | 196.4 |
| CS[C@H](C=O)Cc1ccco1 | 114.0 |
| CSCC(=O)Cc1ccco1 | 96.5 |
| COc1cc(S)cc(CO)c1 | 80.6 |
| OCc1cc(S)cc(CO)c1 | 56.4 |
| OC(O)(S)Cc1ccccc1 | 0.0 |

**C10H8O (±0.9 kJ/mol)**

| isomer | relative enthalpy (kJ/mol) |
| --- | --- |
| O=C=C/C=C\c1ccccc1 | 10.6 |
| O=C=C/C=C/c1ccccc1 | 0.0 |

**C6H12O2 (±0.8 kJ/mol)**

| isomer | relative enthalpy (kJ/mol) |
| --- | --- |
| O[C@@H]1CC[C@H](O)CC1 | 1.3 |
| O[C@@H]1CC[C@@H](O)CC1 | 0.0 |

**C7H9F3OS (±0.9 kJ/mol)**

| isomer | relative enthalpy (kJ/mol) |
| --- | --- |
| C=C[C@H](OC)S/C=C\C(F)(F)F | 6.3 |
| C=C[C@H](OC)S/C=C/C(F)(F)F | 0.0 |

**C9H8F3N3O2 (±1.1 kJ/mol)**

| isomer | relative enthalpy (kJ/mol) |
| --- | --- |
| O=C(O)[C@H]1C[C@@H]1Cc1cc(C(F)(F)F)nnn1 | 3.8 |
| O=C(O)[C@H]1C[C@H]1Cc1cc(C(F)(F)F)nnn1 | 0.0 |

**C6H10BrFO2 (±1.9 kJ/mol)**

| isomer | relative enthalpy (kJ/mol) |
| --- | --- |
| C[C@H](CCF)OC(=O)CBr | 6.9 |
| COC(=O)CC[C@H](F)CBr | 0.0 |